Calculated conformers of c1ccc(CN[C@H]2CCCCC[C@@H]3CCN[C@@H]32)cc1 (isolated molecules, atoms numbered as in the SMILES, hydrogens last, ±0.4 kJ/mol):

| conformer | shape | energy above the lowest (kJ/mol) |
| --- | --- | --- |
| 1 | C3-C4-C5-N6 60°; C4-C5-N6-C7 60°; C5-N6-C7-C8 79° | 0.00 |
| 2 | C3-C4-C5-N6 -123°; C4-C5-N6-C7 69°; C5-N6-C7-C8 79°; hydrogen bond N16-H···N6 2.14 Å | 3.05 |
| 3 | C3-C4-C5-N6 40°; C4-C5-N6-C7 56°; C5-N6-C7-C8 75°; hydrogen bond N6-H···N16 2.13 Å | 4.41 |
| 4 | C3-C4-C5-N6 -50°; C4-C5-N6-C7 -82°; C5-N6-C7-C8 83° | 7.09 |
| 5 | C3-C4-C5-N6 -67°; C4-C5-N6-C7 -59°; C5-N6-C7-C8 135°; hydrogen bond N16-H···N6 2.11 Å | 9.28 |